Bonds broken and formed, calculated (gas phase, 298.15 K, bond dissociation enthalpies in kJ/mol, machine-learned potential, ±2 kJ/mol)

C1CCC2NCCC2C1 + CCl -> C + ClC12CCCCC1CCN2: ΔH -66.8 kJ/mol
  broken: H-C in C1CCC2NCCC2C1 375.5, C-Cl in CCl 349.7
  formed: H-C in C 438.0, C-Cl in ClC12CCCCC1CCN2 354.0